# Bond dissociation enthalpies, computed (isolated molecules, 298.15 K, some bonds left out, machine-learned potential, ±1.9 kJ/mol)

## OCC(Br)B(O)O

| bond | radicals formed | bond dissociation enthalpy (kJ/mol) |
| --- | --- | --- |
| C-O | [OH] + [CH2]C(Br)B(O)O | 397.1 |
| C-C | [CH2]O + OB(O)[CH]Br | 344.6 |
| C-Br | OC[CH]B(O)O + [Br] | 278.0 |
| C-B | OC[CH]Br + O[B]O | 442.4 |
| B-O | O[B]C(Br)CO + [OH] | 637.6 |
| O-H | [O]CC(Br)B(O)O + [H] | 453.3 |
| C-H | OC[C](Br)B(O)O + [H] | 393.2 |
| O-H | [O]B(O)C(Br)CO + [H] | 487.4 |

## CN(C)C(=O)CC=O

| bond | radicals formed | bond dissociation enthalpy (kJ/mol) |
| --- | --- | --- |
| C-N | [CH3] + C[N]C(=O)CC=O | 375.1 |
| C-N | C[N]C + O=[C]CC=O | 384.3 |
| C-C | CN(C)[C]=O + [CH2]C=O | 323.2 |
| C-C | [CH2]C(=O)N(C)C + [CH]=O | 333.7 |
| C-H | [CH2]N(C)C(=O)CC=O + [H] | 388.0 |
| C-H | CN(C)C(=O)[CH]C=O + [H] | 382.0 |
| C-H | CN(C)C(=O)C[C]=O + [H] | 375.2 |

## FC(F)(F)n1cccc1

| bond | radicals formed | bond dissociation enthalpy (kJ/mol) |
| --- | --- | --- |
| C-F | [F] + F[C](F)n1cccc1 | 519.6 |
| C-N | F[C](F)F + C1=C[N]C=C1 | 370.5 |
| C-H | FC(F)(F)n1[c]ccc1 + [H] | 507.1 |
| C-H | FC(F)(F)n1c[c]cc1 + [H] | 501.4 |

## NCN1CCC(Cl)C1

| bond | radicals formed | bond dissociation enthalpy (kJ/mol) |
| --- | --- | --- |
| C-N | [NH2] + [CH2]N1CCC(Cl)C1 | 337.8 |
| C-N | [CH2]N + ClC1CC[N]C1 | 306.2 |
| C-Cl | NCN1C[CH]CC1 + [Cl] | 345.8 |
| N-H | [NH]CN1CCC(Cl)C1 + [H] | 421.7 |
| C-H | N[CH]N1CCC(Cl)C1 + [H] | 388.0 |
| C-H | NCN1[CH]CC(Cl)C1 + [H] | 378.5 |
| C-H | NCN1C[CH]C(Cl)C1 + [H] | 408.8 |
| C-H | NCN1CC[C](Cl)C1 + [H] | 400.4 |
| C-H | NCN1[CH]C(Cl)CC1 + [H] | 365.0 |

## O=CN1C=CC=CC1

| bond | radicals formed | bond dissociation enthalpy (kJ/mol) |
| --- | --- | --- |
| C-N | [CH]=O + C1=CC[N]C=C1 | 310.3 |
| C-H | O=[C]N1C=CC=CC1 + [H] | 397.0 |
| C-H | O=CN1[C]=CC=CC1 + [H] | 465.0 |
| C-H | O=CN1C=[C]C=CC1 + [H] | 484.6 |
| C-H | O=CN1C=C[C]=CC1 + [H] | 470.4 |
| C-H | O=CN1[CH]C=CC=C1 + [H] | 290.0 |

## C=CC1C=CNC=C1

| bond | radicals formed | bond dissociation enthalpy (kJ/mol) |
| --- | --- | --- |
| C-C | [CH]=C + [CH]1C=CNC=C1 | 301.4 |
| C-H | [CH]=CC1C=CNC=C1 + [H] | 464.3 |
| C-H | C=[C]C1C=CNC=C1 + [H] | 453.3 |
| C-H | C=C[C]1C=CNC=C1 + [H] | 262.7 |
| C-H | C=CC1[C]=CNC=C1 + [H] | 474.3 |
| C-H | C=CC1C=[C]NC=C1 + [H] | 467.6 |
| N-H | C=CC1C=C[N]C=C1 + [H] | 341.6 |

## CCOP(=O)(O)O

| bond | radicals formed | bond dissociation enthalpy (kJ/mol) |
| --- | --- | --- |
| C-C | [CH3] + [CH2]OP(=O)(O)O | 382.7 |
| C-O | [CH2]C + [O]P(=O)(O)O | 391.5 |
| O-P | CC[O] + O=[P](O)O | 473.4 |
| O-P | CCO[P](=O)O + [OH] | 516.9 |
| C-H | [CH2]COP(=O)(O)O + [H] | 431.3 |
| C-H | C[CH]OP(=O)(O)O + [H] | 411.3 |
| O-H | CCOP([O])(=O)O + [H] | 477.6 |

## N=C(N)CBr

| bond | radicals formed | bond dissociation enthalpy (kJ/mol) |
| --- | --- | --- |
| C-N | N=[C]CBr + [NH2] | 414.4 |
| C-C | N=[C]N + [CH2]Br | 370.7 |
| C-Br | [CH2]C(=N)N + [Br] | 263.7 |
| N-H | [N]=C(N)CBr + [H] | 403.5 |
| N-H | [NH]C(=N)CBr + [H] | 423.1 |
| C-H | N=C(N)[CH]Br + [H] | 383.3 |